Bond dissociation enthalpies of c1ncc2c(n1)SCC2 (computed, gas phase, 298.15 K, ±2 kJ/mol)

{"bond": "C-H", "radicals_formed": "[c]1ncc2c(n1)SCC2 + [H]", "bond_dissociation_enthalpy_kj_per_mol": 456.4}
{"bond": "C-H", "radicals_formed": "[c]1ncnc2c1CCS2 + [H]", "bond_dissociation_enthalpy_kj_per_mol": 445.6}
{"bond": "C-H", "radicals_formed": "[CH]1Cc2cncnc2S1 + [H]", "bond_dissociation_enthalpy_kj_per_mol": 382.2}
{"bond": "C-H", "radicals_formed": "[CH]1CSc2ncncc21 + [H]", "bond_dissociation_enthalpy_kj_per_mol": 356.2}